# Enthalpies of homolysis (computed, isolated molecules, 298.15 K, some bonds left out, ±0.4 kcal/mol)

## CBO

bond: radicals formed | enthalpy of homolysis (kcal/mol)
B-O: [BH]C + hydroxyl radical, [OH] | 151.6
C-B: methyl radical, [CH3] + [BH]O | 104.5
B-H: C[B]O + hydrogen atom, [H] | 104.1
O-H: CB[O] + hydrogen atom, [H] | 103.0
C-H: [CH2]BO + hydrogen atom, [H] | 97.3

## CBOC

B-O: [BH]C + methoxy radical, C[O] | 140.6
C-B: methyl radical, [CH3] + [BH]OC | 105.6
B-H: C[B]OC + hydrogen atom, [H] | 104.3
C-H: [CH2]OBC + hydrogen atom, [H] | 98.0
C-H: [CH2]BOC + hydrogen atom, [H] | 97.3
C-O: CB[O] + methyl radical, [CH3] | 79.0

## CBOC(C)=O

B-O: [BH]C + CC([O])=O | 136.2
C-B: methyl radical, [CH3] + [BH]OC(C)=O | 106.9
B-H: C[B]OC(C)=O + hydrogen atom, [H] | 106.1
C-H: [CH2]C(=O)OBC + hydrogen atom, [H] | 98.0
C-H: [CH2]BOC(C)=O + hydrogen atom, [H] | 96.9
C-O: CB[O] + acetyl radical, C[C]=O | 87.6

## CBOc1ccccc1

B-O: [BH]C + phenoxy radical, [O]c1ccccc1 | 120.4
C-H: CBOc1[c]cccc1 + hydrogen atom, [H] | 113.9
C-H: CBOc1cc[c]cc1 + hydrogen atom, [H] | 113.5
C-H: CBOc1c[c]ccc1 + hydrogen atom, [H] | 112.7
C-B: methyl radical, [CH3] + [BH]Oc1ccccc1 | 105.5
B-H: C[B]Oc1ccccc1 + hydrogen atom, [H] | 104.9
C-H: [CH2]BOc1ccccc1 + hydrogen atom, [H] | 97.0
C-O: CB[O] + phenyl radical, [c]1ccccc1 | 95.5

## CBP(C)C

B-H: C[B]P(C)C + hydrogen atom, [H] | 101.3
C-B: methyl radical, [CH3] + [BH]P(C)C | 99.4
C-H: [CH2]BP(C)C + hydrogen atom, [H] | 91.9
C-H: [CH2]P(C)BC + hydrogen atom, [H] | 90.6
B-P: [BH]C + C[P]C | 85.2
C-P: CB[P]C + methyl radical, [CH3] | 74.4

## CBS

B-S: [BH]C + sulfanyl radical, [SH] | 111.8
B-H: C[B]S + hydrogen atom, [H] | 103.6
C-B: methyl radical, [CH3] + [BH]S | 102.9
C-H: [CH2]BS + hydrogen atom, [H] | 95.5
S-H: CB[S] + hydrogen atom, [H] | 85.2

## CBS(C)(=O)=O

B-H: C[B]S(C)(=O)=O + hydrogen atom, [H] | 104.2
C-H: [CH2]S(=O)(=O)BC + hydrogen atom, [H] | 104.0
C-H: [CH2]BS(C)(=O)=O + hydrogen atom, [H] | 94.8
B-S: [BH]C + C[S](=O)=O | 80.6